Computed vibrations (isolated molecules, harmonic)

C#C[C@H]1CC[C@@H]1C#C, C8H8:

Frequencies (harmonic, cm-1): 86, 134, 155, 195, 266, 432, 480, 512, 526, 575, 644, 645, 650, 651, 783, 808, 933, 951, 993, 1043, 1086, 1098, 1110, 1221, 1233, 1240, 1264, 1270, 1341, 1386, 1491, 1509, 2171, 2173, 3073, 3078, 3082, 3088, 3139, 3152, 3464, 3465
Zero-point energy: 339 kJ/mol
Entropy at 298.15 K (vibrations below 60 cm^-1 counted as 60): 360.0 J/(mol K)
Rotational constants (GHz): 3.002, 1.613, 1.122

C#C[C@H]1CC[C@H]1C(F)(F)F, C7H7F3:

Frequencies (harmonic, cm-1): 72, 99, 124, 191, 213, 252, 340, 383, 494, 515, 538, 591, 618, 647, 658, 716, 757, 804, 914, 960, 974, 1011, 1052, 1097, 1106, 1163, 1210, 1218, 1248, 1256, 1277, 1281, 1309, 1356, 1430, 1489, 1509, 2176, 3073, 3088, 3094, 3115, 3144, 3160, 3464
Zero-point energy: 330 kJ/mol
Entropy at 298.15 K (vibrations below 60 cm^-1 counted as 60): 394.3 J/(mol K)
Rotational constants (GHz): 1.829, 1.322, 0.939